# Reaction thermochemistry (computed, isolated molecules, 298.15 K, from a machine-learned potential, ±0.4 kcal/mol)

reaction: reaction enthalpy (kcal/mol)
OC(O)CBr ⇌ C=C(O)O + Br (hydrogen bromide): 13.3
OC(O)CBr + N (ammonia) ⇌ NCC(O)O + Br (hydrogen bromide): 1.6